Geometry of O=C(O[C@H]1Cc2scnc2CCS1)[C@H]1CCC[C@@H](CCO)N1, C15H22N2O3S2 (computed, isolated molecules, Å, at the energy minimum)

44
O=C(O[C@H]1Cc2scnc2CCS1)[C@H]1CCC[C@@H](CCO)N1 C15H22N2O3S2
H -3.58 -0.63 -1.23
C -3.75 1.18 -0.03
H -4.62 0.86 0.54
H -1.17 4.28 1.07
C -2.85 2.07 0.82
S 0.53 -3.50 -1.35
H 3.63 0.82 2.33
H -2.69 -0.67 0.30
C -0.98 -0.76 -1.83
O 0.32 -0.81 -1.48
H -1.90 3.01 -0.84
C -0.64 3.35 0.86
H 0.22 3.59 0.24
H 3.13 -2.40 -2.16
H -0.99 2.52 2.83
C 3.35 0.08 1.60
H 0.45 3.52 2.69
H -2.02 1.02 -2.12
C -0.15 2.77 2.17
C 2.52 -1.57 -1.83
N -0.89 1.21 -0.33
H -0.01 1.44 -0.78
C 2.83 -1.17 -0.41
N 2.96 -1.12 1.90
H 2.83 -4.08 -0.89
C -1.71 0.43 -1.25
H -4.12 1.75 -0.89
O 0.70 1.64 2.00
C 2.65 -1.83 0.77
H -2.57 1.53 1.73
H 0.82 -1.97 -3.10
H -3.38 2.97 1.12
S 3.38 0.43 -0.08
C 1.06 -1.91 -2.04
H 2.84 -3.75 1.61
H 2.76 -0.73 -2.49
C -1.58 2.45 0.06
C 1.91 -4.02 -0.30
O -1.50 -1.57 -2.56
H 1.19 -3.16 1.53
H 0.23 1.04 1.40
H 1.64 -5.04 -0.05
C 2.13 -3.22 0.97
C -2.98 -0.03 -0.54

Rotational constants (GHz): 0.324, 0.209, 0.149